## Electron affinities of radicals (calculated, gas phase, 298.15 K, from a machine-learned potential, ±0.6 kcal/mol)

radical: anion, electron affinity (kcal/mol)
- [NH]C(=O)c1c(F)cccc1C(=O)O: [NH-]C(=O)c1c(F)cccc1C(=O)O, 93.3
- NC(=O)c1c(F)cccc1C([O])=O: NC(=O)c1c(F)cccc1C(=O)[O-], 98.5
- [NH]C(=O)c1cccc(C(N)=O)c1C(F)(F)F: [NH-]C(=O)c1cccc(C(N)=O)c1C(F)(F)F, 80.1
- [NH]C(=O)c1cccc(N)c1Cc1ccccc1: [NH-]C(=O)c1cccc(N)c1Cc1ccccc1, 72.3
- [NH]c1cccc(C(N)=O)c1Cc1ccccc1: [NH-]c1cccc(C(N)=O)c1Cc1ccccc1, 48.1
- NC(=O)c1cccc(S)c1[S]: NC(=O)c1cccc(S)c1[S-], 75.5
- NCc1c(C[O])cccc1Cc1ccccc1: NCc1c(C[O-])cccc1Cc1ccccc1, 56.8
- [NH]Cc1cccc(C(F)(F)F)c1-c1ccccc1: [NH-]Cc1cccc(C(F)(F)F)c1-c1ccccc1, 30.5
- [NH]Cc1cccc(CN)c1C=O: [NH-]Cc1cccc(CN)c1C=O, 36.1
- [NH]Cc1cccc(Cl)c1C1CC1: [NH-]Cc1cccc(Cl)c1C1CC1, 30.1
- [NH]Cc1cccc(F)c1CN: [NH-]Cc1cccc(F)c1CN, 34.4
- [NH]Cc1c(F)cccc1CN: [NH-]Cc1c(F)cccc1CN, 33.3
- [NH]Cc1cccc(F)c1F: [NH-]Cc1cccc(F)c1F, 29.0
- [NH]Cc1cccc(S)c1C(F)(F)F: [NH-]Cc1cccc(S)c1C(F)(F)F, 30.3
- NCc1cccc([S])c1C(F)(F)F: NCc1cccc([S-])c1C(F)(F)F, 64.8